Calculated conformers (gas phase, atoms numbered as in the SMILES, hydrogens last, ±0.4 kJ/mol)

C[Si](C)(C)C(O)(O)Cc1ccccc1:

conformer	shape	ΔE (kJ/mol)
1	C1-Si2-C5-O6 66°; Si2-C5-O6-H24 173°; Si2-C5-O7-H25 65°; Si2-C5-C8-C9 -171°; C5-C8-C9-C10 95°	0.00
2	C1-Si2-C5-O6 59°; Si2-C5-O6-H24 174°; Si2-C5-O7-H25 -174°; Si2-C5-C8-C9 -180°; C5-C8-C9-C10 88°	3.31
3	C1-Si2-C5-O6 66°; Si2-C5-O6-H24 -55°; Si2-C5-O7-H25 -179°; Si2-C5-C8-C9 -53°; C5-C8-C9-C10 -67°	3.59
4	C1-Si2-C5-O6 50°; Si2-C5-O6-H24 -55°; Si2-C5-O7-H25 172°; Si2-C5-C8-C9 52°; C5-C8-C9-C10 67°	3.61

CC(=O)N[C@@H]1C[C@@H]2CCCCC[C@@H]2[C@@H]1C(F)(F)F:

conformer	shape	ΔE (kJ/mol)
1	C1-C2-N4-C5 -170°; C2-N4-C5-C6 -167°; C13-C14-C15-F16 68°	0.00
2	C1-C2-N4-C5 -176°; C2-N4-C5-C6 -163°; C13-C14-C15-F16 -53°	0.54
3	C1-C2-N4-C5 -175°; C2-N4-C5-C6 -74°; C13-C14-C15-F16 54°	5.96
4	C1-C2-N4-C5 -173°; C2-N4-C5-C6 -76°; C13-C14-C15-F16 171°	7.38
5	C1-C2-N4-C5 -175°; C2-N4-C5-C6 -165°; C13-C14-C15-F16 -174°	10.75

CC(=O)N[C@@H]1C[C@@H]2CCCCC[C@@H]2[C@H]1C(F)(F)F:

conformer	shape	ΔE (kJ/mol)
1	C1-C2-N4-C5 174°; C2-N4-C5-C6 63°; C13-C14-C15-F16 -60°	0.00
2	C1-C2-N4-C5 178°; C2-N4-C5-C6 63°; C13-C14-C15-F16 57°	0.29
3	C1-C2-N4-C5 -172°; C2-N4-C5-C6 -73°; C13-C14-C15-F16 64°	2.01
4	C1-C2-N4-C5 -170°; C2-N4-C5-C6 -76°; C13-C14-C15-F16 64°	2.17
5	C1-C2-N4-C5 -175°; C2-N4-C5-C6 -71°; C13-C14-C15-F16 63°	9.94

CC(=O)N[C@@H]1C[C@@H]2CCCCC[C@H]2[C@H]1C(F)(F)F:

conformer	shape	ΔE (kJ/mol)
1	C1-C2-N4-C5 178°; C2-N4-C5-C6 66°; C13-C14-C15-F16 172°	0.00
2	C1-C2-N4-C5 177°; C2-N4-C5-C6 66°; C13-C14-C15-F16 50°	3.88
3	C1-C2-N4-C5 173°; C2-N4-C5-C6 64°; C13-C14-C15-F16 64°	5.98
4	C1-C2-N4-C5 175°; C2-N4-C5-C6 -171°; C13-C14-C15-F16 168°	7.31
5	C1-C2-N4-C5 -178°; C2-N4-C5-C6 -104°; C13-C14-C15-F16 -67°	8.66

CC(=O)N[C@@H]1C[C@H]2CCCCC[C@@H]2[C@@H]1C(F)(F)F:

conformer	shape	ΔE (kJ/mol)
1	C1-C2-N4-C5 -171°; C2-N4-C5-C6 -167°; C13-C14-C15-F16 -174°	0.00
2	C1-C2-N4-C5 176°; C2-N4-C5-C6 -87°; C13-C14-C15-F16 72°	2.33
3	C1-C2-N4-C5 -176°; C2-N4-C5-C6 -77°; C13-C14-C15-F16 57°	2.59
4	C1-C2-N4-C5 175°; C2-N4-C5-C6 -101°; C13-C14-C15-F16 -46°	3.15
5	C1-C2-N4-C5 -171°; C2-N4-C5-C6 -162°; C13-C14-C15-F16 51°	7.31

COc1ccc(P(C)C)c(N(C)c2ccon2)c1:

conformer	shape	ΔE (kJ/mol)
1	C1-O2-C3-C4 179°; C5-C6-P7-C8 -7°; C6-C10-N11-C12 88°; C10-N11-C13-C14 35°	0.00
2	C1-O2-C3-C4 -1°; C5-C6-P7-C8 -6°; C6-C10-N11-C12 87°; C10-N11-C13-C14 33°	1.03
3	C1-O2-C3-C4 1°; C5-C6-P7-C8 45°; C6-C10-N11-C12 85°; C10-N11-C13-C14 -23°	10.15